Computed proton affinities (isolated molecules, 298.15 K, from a machine-learned potential, ±0.5 kcal/mol)

C[Si](C)(C)C(O)Cc1ccc(N)cc1

| ion formed | atom | proton affinity (kcal/mol) |
| --- | --- | --- |
| C[Si](C)(C)C(O)Cc1ccc([NH3+])cc1 | N | 213.6 |
| C[Si](C)(C)C([OH2+])Cc1ccc(N)cc1 | O | 206.4 |

CCCN=C=O

| ion formed | atom | proton affinity (kcal/mol) |
| --- | --- | --- |
| CCC[NH+]=C=O | N | 188.1 |
| CCCN=C=[OH+] | O | 176.9 |

CC(C)CNC(=O)C(N)Br

| ion formed | atom | proton affinity (kcal/mol) |
| --- | --- | --- |
| CC(C)CNC(=[OH+])C(N)Br | O | 214.1 |
| CC(C)CNC(=O)C([NH3+])Br | N | 211.6 |

Cc1ccc(N2C=CC=CC2)cc1

| ion formed | atom | proton affinity (kcal/mol) |
| --- | --- | --- |
| Cc1ccc([NH+]2C=CC=CC2)cc1 | N | 218.7 |

CSc1ncccc1S

| ion formed | atom | proton affinity (kcal/mol) |
| --- | --- | --- |
| CSc1[nH+]cccc1S | N | 221.7 |
| C[SH+]c1ncccc1S | S | 198.1 |
| CSc1ncccc1[SH2+] | S | 189.9 |

CC(=O)CCOCOC[Si](C)(C)C

| ion formed | atom | proton affinity (kcal/mol) |
| --- | --- | --- |
| CC(=O)CCOC[OH+]C[Si](C)(C)C | O | 218.7 |
| CC(=[OH+])CCOCOC[Si](C)(C)C | O | 215.9 |